Calculated bond strengths (gas phase, 298.15 K, machine-learned potential, ±2 kJ/mol)

NC(=O)c1ccno1:

bond: radicals formed, bond dissociation enthalpy (kJ/mol)
C-N: [NH2] + O=[C]c1ccno1, 432
C-C: N[C]=O + [c]1ccno1, 449
N-H: [NH]C(=O)c1ccno1 + [H], 482
C-H: NC(=O)c1c[c]no1 + [H], 492
C-H: NC(=O)c1[c]cno1 + [H], 514

NCc1cc(Br)on1:

C-N: [NH2] + [CH2]c1cc(Br)on1, 321
C-H: N[CH]c1cc(Br)on1 + [H], 337
C-Br: NCc1c[c]on1 + [Br], 353
N-H: [NH]Cc1cc(Br)on1 + [H], 422
C-C: [CH2]N + Brc1c[c]no1, 425
C-H: NCc1[c]c(Br)on1 + [H], 512

NCc1cc(C(N)=O)on1:

C-N: [NH2] + [CH2]c1cc(C(N)=O)on1, 320
C-H: N[CH]c1cc(C(N)=O)on1 + [H], 347
N-H: [NH]Cc1cc(C(N)=O)on1 + [H], 421
C-C: [CH2]N + NC(=O)c1c[c]no1, 427
C-N: NCc1cc([C]=O)on1 + [NH2], 430
C-C: NCc1c[c]on1 + N[C]=O, 447
N-H: [NH]C(=O)c1cc(CN)no1 + [H], 481
C-H: NCc1[c]c(C(N)=O)on1 + [H], 512

NCc1cc(CC(=O)O)on1:

C-N: [NH2] + [CH2]c1cc(CC(=O)O)on1, 319
C-C: [CH2]c1cc(CN)no1 + O=[C]O, 328
C-H: NCc1cc([CH]C(=O)O)on1 + [H], 348
C-H: N[CH]c1cc(CC(=O)O)on1 + [H], 351
C-C: [CH2]N + O=C(O)Cc1c[c]no1, 423
N-H: [NH]Cc1cc(CC(=O)O)on1 + [H], 424
C-C: NCc1c[c]on1 + [CH2]C(=O)O, 440
C-O: NCc1cc(C[C]=O)on1 + [OH], 458
O-H: NCc1cc(CC([O])=O)on1 + [H], 461
C-H: NCc1[c]c(CC(=O)O)on1 + [H], 511